**Isomers (calculated, gas phase, 298.15 K, machine-learned potential, ±0.2 kcal/mol)**

**C12H14F3NO**

| isomer | ΔH relative to the lowest isomer listed (kcal/mol) |
| --- | --- |
| CO/C(Cc1ccc(C)cc1)=N\CC(F)(F)F | 3.2 |
| CO/C(Cc1ccc(C)cc1)=N/CC(F)(F)F | 0.0 |

**C11H12OS**

| isomer | ΔH relative to the lowest isomer listed (kcal/mol) |
| --- | --- |
| C=C(/C=C\SC)Oc1ccccc1 | 1.2 |
| C=C(/C=C/SC)Oc1ccccc1 | 0.0 |